# Conformers, computed (gas phase, atoms numbered as in the SMILES, hydrogens last, ±0.4 kJ/mol)

## CC(C)(C)[C@H]1c2[nH]cnc2CC[C@H]1C=O

| conformer | shape | energy above the lowest (kJ/mol) |
| --- | --- | --- |
| 1 | C1-C2-C5-C6 -171°; C12-C13-C14-O15 -107° | 0.0 |
| 2 | C1-C2-C5-C6 51°; C12-C13-C14-O15 4° | 1.8 |
| 3 | C1-C2-C5-C6 -167°; C12-C13-C14-O15 -7° | 12.8 |

## C=C/C=C(\OC)C(=O)CC(C)=O

| conformer | shape | energy above the lowest (kJ/mol) |
| --- | --- | --- |
| 1 | C1-C2-C3-C4 -177°; C3-C4-O5-C6 -131°; C3-C4-C7-O8 -163°; C4-C7-C9-C10 -87°; C7-C9-C10-C11 -74° | 0.0 |
| 2 | C1-C2-C3-C4 178°; C3-C4-O5-C6 -95°; C3-C4-C7-O8 5°; C4-C7-C9-C10 -111°; C7-C9-C10-C11 -80° | 1.7 |
| 3 | C1-C2-C3-C4 179°; C3-C4-O5-C6 -89°; C3-C4-C7-O8 -2°; C4-C7-C9-C10 53°; C7-C9-C10-C11 43° | 5.4 |
| 4 | C1-C2-C3-C4 -177°; C3-C4-O5-C6 -142°; C3-C4-C7-O8 -154°; C4-C7-C9-C10 75°; C7-C9-C10-C11 -176° | 6.4 |
| 5 | C1-C2-C3-C4 -178°; C3-C4-O5-C6 87°; C3-C4-C7-O8 -6°; C4-C7-C9-C10 178°; C7-C9-C10-C11 73° | 6.8 |

## N#C[C@H]1CC[C@H]1CF

| conformer | shape | energy above the lowest (kJ/mol) |
| --- | --- | --- |
| 1 | C5-C6-C7-F8 -71° | 0.0 |
| 2 | C5-C6-C7-F8 177° | 4.4 |
| 3 | C5-C6-C7-F8 42° | 7.9 |

## N#C[C@H]1CC[C@@H]1CF

| conformer | shape | energy above the lowest (kJ/mol) |
| --- | --- | --- |
| 1 | C5-C6-C7-F8 -52° | 0.0 |
| 2 | C5-C6-C7-F8 69° | 5.8 |
| 3 | C5-C6-C7-F8 -166° | 8.4 |

## CP(C)[C@H]1O[C@H]1O

| conformer | shape | energy above the lowest (kJ/mol) |
| --- | --- | --- |
| 1 | C1-P2-C4-O5 178°; O5-C6-O7-H16 52° | 0.0 |
| 2 | C1-P2-C4-O5 -129°; O5-C6-O7-H16 -85° | 19.1 |
| 3 | C1-P2-C4-O5 -134°; O5-C6-O7-H16 -86° | 19.1 |

## CP(C)[C@H]1O[C@@H]1O

| conformer | shape | energy above the lowest (kJ/mol) |
| --- | --- | --- |
| 1 | C1-P2-C4-O5 -41°; O5-C6-O7-H16 -41° | 0.0 |
| 2 | C1-P2-C4-O5 -37°; O5-C6-O7-H16 87° | 2.6 |
| 3 | C1-P2-C4-O5 -179°; O5-C6-O7-H16 -38° | 4.5 |
| 4 | C1-P2-C4-O5 -163°; O5-C6-O7-H16 -39° | 8.6 |